Bond strengths, computed (gas phase, 298.15 K, some bonds left out, machine-learned potential, ±2 kJ/mol)

**ClCN1C=CC=CC1**

bond: radicals formed; bond dissociation enthalpy (kJ/mol)
C-N: [CH2]Cl + C1=CC[N]C=C1; 267.3
C-H: ClCN1[CH]C=CC=C1 + [H]; 292.2
C-Cl: [Cl] + [CH2]N1C=CC=CC1; 325.7
C-H: Cl[CH]N1C=CC=CC1 + [H]; 394.8
C-H: ClCN1[C]=CC=CC1 + [H]; 465.2
C-H: ClCN1C=C[C]=CC1 + [H]; 467.8
C-H: ClCN1C=CC=[C]C1 + [H]; 470.4
C-H: ClCN1C=[C]C=CC1 + [H]; 483.9

**FC(F)N1C=CC=CC1**

C-H: FC(F)N1[CH]C=CC=C1 + [H]; 295.6
C-N: F[CH]F + C1=CC[N]C=C1; 301.0
C-H: F[C](F)N1C=CC=CC1 + [H]; 418.8
C-H: FC(F)N1[C]=CC=CC1 + [H]; 456.6
C-H: FC(F)N1C=C[C]=CC1 + [H]; 467.6
C-H: FC(F)N1C=CC=[C]C1 + [H]; 470.4
C-H: FC(F)N1C=[C]C=CC1 + [H]; 484.9
C-F: [F] + F[CH]N1C=CC=CC1; 494.5

**N#CN1C=CC=CC1**

C-H: N#CN1[CH]C=CC=C1 + [H]; 295.7
C-N: [C]#N + C1=CC[N]C=C1; 370.7
C-H: N#CN1C=C[C]=CC1 + [H]; 468.8
C-H: N#CN1[C]=CC=CC1 + [H]; 470.0
C-H: N#CN1C=CC=[C]C1 + [H]; 470.9
C-H: N#CN1C=[C]C=CC1 + [H]; 484.9

**O=C(O)N1C=CC=CC1**

C-H: O=C(O)N1[CH]C=CC=C1 + [H]; 290.8
C-N: O=[C]O + C1=CC[N]C=C1; 320.4
C-O: O=[C]N1C=CC=CC1 + [OH]; 452.3
C-H: O=C(O)N1[C]=CC=CC1 + [H]; 468.1
C-H: O=C(O)N1C=[C]C=CC1 + [H]; 483.7

**OCCN1C=CC=CC1**

C-N: [CH2]CO + C1=CC[N]C=C1; 264.6
C-H: OCCN1[CH]C=CC=C1 + [H]; 285.8
C-C: [CH2]O + [CH2]N1C=CC=CC1; 325.8
C-H: OC[CH]N1C=CC=CC1 + [H]; 382.8
C-H: O[CH]CN1C=CC=CC1 + [H]; 392.0
C-O: [OH] + [CH2]CN1C=CC=CC1; 400.5
O-H: [O]CCN1C=CC=CC1 + [H]; 441.5
C-H: OCCN1[C]=CC=CC1 + [H]; 451.9
C-H: OCCN1C=C[C]=CC1 + [H]; 465.7
C-H: OCCN1C=CC=[C]C1 + [H]; 470.1
C-H: OCCN1C=[C]C=CC1 + [H]; 484.0

**BrC1C=CCC=C1**

C-Br: [Br] + [CH]1C=CCC=C1; 201.2
C-H: Br[C]1C=CCC=C1 + [H]; 324.8
C-H: BrC1C=[C]CC=C1 + [H]; 462.0
C-H: BrC1[C]=CCC=C1 + [H]; 467.7

**C#CC1C=CCC=C1**

C-H: C#C[C]1C=CCC=C1 + [H]; 282.0
C-H: C#CC1C=C[CH]C=C1 + [H]; 320.2
C-C: [C]#C + [CH]1C=CCC=C1; 411.8
C-H: C#CC1C=[C]CC=C1 + [H]; 459.5
C-H: C#CC1[C]=CCC=C1 + [H]; 464.9
C-H: [C]#CC1C=CCC=C1 + [H]; 556.9

**C1=CC(C2CO2)C=CC1**

C-C: [CH]1C=CCC=C1 + [CH]1CO1; 299.8
C-H: C1=C[C](C2CO2)C=CC1 + [H]; 307.8
C-H: [CH]1C=CC(C2CO2)C=C1 + [H]; 318.1
C-H: C1=CC([C]2CO2)C=CC1 + [H]; 430.5
C-H: [CH]1OC1C1C=CCC=C1 + [H]; 434.0
C-H: [C]1=CC(C2CO2)C=CC1 + [H]; 459.2
C-H: [C]1=CCC=CC1C1CO1 + [H]; 460.7